Isomers, calculated (isolated molecules, 298.15 K):

**C6H9ClS (±0.8 kJ/mol)**

isomer: relative enthalpy (kJ/mol)
S/C=C/[C@@H]1C[C@H]1CCl: 7
S/C=C\[C@@H]1C[C@@H]1CCl: 4
S/C=C/[C@@H]1C[C@@H]1CCl: 5
S/C=C\[C@@H]1C[C@H]1CCl: 0

**C10H12FN (±0.9 kJ/mol)**

CN(C)/C=C/c1ccc(F)cc1: 0
CN(C)/C=C\c1ccc(F)cc1: 17

**C5H8BrNOS (±0.8 kJ/mol)**

O/N=C(\Br)[C@@H]1CCCS1: 0
O/N=C(/Br)[C@@H]1CCCS1: 14

**C11H16O2 (±1 kJ/mol)**

C=CO[C@@H](/C=C/CC(C)=O)C1CC1: 0
C=CO[C@@H](/C=C\CC(C)=O)C1CC1: 7

**C5H6O7 (±2 kJ/mol)**

O=C(O)COC(=O)CC(=O)OO: 242
O=C(O)COC(=O)[C@@H](O)C(=O)O: 0

**C10H9NO4 (±1 kJ/mol)**

O=C(/C=C/[N+](=O)[O-])COc1ccccc1: 0
O=C(/C=C\[N+](=O)[O-])COc1ccccc1: 11